## Conformers (computed, isolated molecules, atoms numbered as in the SMILES, hydrogens last, from a machine-learned potential, ±0.1 kcal/mol)

### O=C(/C=C/Oc1ccccc1)OC[C@H]1CO1

conformer: shape, energy above the lowest (kcal/mol)
1: O1-C2-C3-C4 1°; C3-C4-O5-C6 0°; C4-O5-C6-C7 94°; O1-C2-O12-C13 -1°; C2-O12-C13-C14 -86°, 0.00
2: O1-C2-C3-C4 1°; C3-C4-O5-C6 166°; C4-O5-C6-C7 147°; O1-C2-O12-C13 -1°; C2-O12-C13-C14 -87°, 0.01
3: O1-C2-C3-C4 1°; C3-C4-O5-C6 165°; C4-O5-C6-C7 147°; O1-C2-O12-C13 0°; C2-O12-C13-C14 -79°, 0.06
4: O1-C2-C3-C4 -1°; C3-C4-O5-C6 -165°; C4-O5-C6-C7 -148°; O1-C2-O12-C13 1°; C2-O12-C13-C14 180°, 0.28
5: O1-C2-C3-C4 -3°; C3-C4-O5-C6 -167°; C4-O5-C6-C7 -147°; O1-C2-O12-C13 -1°; C2-O12-C13-C14 77°, 0.32

### OCCc1ncccc1-c1ccncc1

1: H16-O1-C2-C3 -60°; O1-C2-C3-C4 71°; C2-C3-C4-N5 -25°; C8-C9-C10-C11 -126°; hydrogen bond O1-H···N5 2.04 Å, 0.00
2: H16-O1-C2-C3 52°; O1-C2-C3-C4 -71°; C2-C3-C4-N5 41°; C8-C9-C10-C11 -114°; hydrogen bond O1-H···N5 2.01 Å, 0.80
3: H16-O1-C2-C3 79°; O1-C2-C3-C4 -59°; C2-C3-C4-N5 -63°; C8-C9-C10-C11 -51°, 1.41
4: H16-O1-C2-C3 -62°; O1-C2-C3-C4 -62°; C2-C3-C4-N5 -80°; C8-C9-C10-C11 -113°, 2.63
5: H16-O1-C2-C3 179°; O1-C2-C3-C4 -179°; C2-C3-C4-N5 87°; C8-C9-C10-C11 117°, 3.58

### C=C[C@H](CC)N/C=C/c1ccccc1

1: C1-C2-C3-C4 -119°; C2-C3-C4-C5 74°; C2-C3-N6-C7 -157°; C3-N6-C7-C8 -11°; C7-C8-C9-C10 15°, 0.00
2: C1-C2-C3-C4 -119°; C2-C3-C4-C5 64°; C2-C3-N6-C7 -67°; C3-N6-C7-C8 -148°; C7-C8-C9-C10 14°, 0.10
3: C1-C2-C3-C4 -112°; C2-C3-C4-C5 173°; C2-C3-N6-C7 -69°; C3-N6-C7-C8 -11°; C7-C8-C9-C10 -159°, 0.13
4: C1-C2-C3-C4 -113°; C2-C3-C4-C5 64°; C2-C3-N6-C7 -64°; C3-N6-C7-C8 -15°; C7-C8-C9-C10 -13°, 0.22
5: C1-C2-C3-C4 -118°; C2-C3-C4-C5 173°; C2-C3-N6-C7 -62°; C3-N6-C7-C8 154°; C7-C8-C9-C10 15°, 0.85

### C=C[C@H](CC)N/C=C\c1ccccc1

1: C1-C2-C3-C4 120°; C2-C3-C4-C5 170°; C2-C3-N6-C7 -72°; C3-N6-C7-C8 154°; C7-C8-C9-C10 35°, 0.00
2: C1-C2-C3-C4 -117°; C2-C3-C4-C5 65°; C2-C3-N6-C7 -67°; C3-N6-C7-C8 -153°; C7-C8-C9-C10 -33°, 0.31
3: C1-C2-C3-C4 -120°; C2-C3-C4-C5 62°; C2-C3-N6-C7 -62°; C3-N6-C7-C8 154°; C7-C8-C9-C10 34°, 0.66
4: C1-C2-C3-C4 -119°; C2-C3-C4-C5 173°; C2-C3-N6-C7 -63°; C3-N6-C7-C8 155°; C7-C8-C9-C10 -148°, 0.77

### O=C(C1CCCCCC1)[C@H]1CN[C@H]2CCCN[C@]2(Cl)C1

1: O1-C2-C3-C4 31°; O1-C2-C10-C11 -96°, 0.00
2: O1-C2-C3-C4 -122°; O1-C2-C10-C11 -65°, 0.98
3: O1-C2-C3-C4 56°; O1-C2-C10-C11 122°, 1.09
4: O1-C2-C3-C4 60°; O1-C2-C10-C11 -9°, 1.25

### O=C(C1CCCCCC1)[C@H]1CN[C@@H]2CCCN[C@]2(Cl)C1

1: O1-C2-C3-C4 38°; O1-C2-C10-C11 -96°; C2 on C10 equatorial; C14 on C13 equatorial; N17 on C18 axial; Cl19 on C18 equatorial; N12 on C13 axial; Cl19 on C18 axial; C20 on C18 equatorial, 0.00
2: O1-C2-C3-C4 -112°; O1-C2-C10-C11 -61°; C2 on C10 equatorial; C14 on C13 equatorial; N17 on C18 axial; Cl19 on C18 equatorial; N12 on C13 axial; Cl19 on C18 axial; C20 on C18 equatorial, 0.67
3: O1-C2-C3-C4 122°; O1-C2-C10-C11 7°; C2 on C10 equatorial; C14 on C13 equatorial; N17 on C18 axial; Cl19 on C18 equatorial; N12 on C13 axial; Cl19 on C18 axial; C20 on C18 equatorial, 1.12
4: O1-C2-C3-C4 -76°; O1-C2-C10-C11 -14°; C2 on C10 equatorial; C14 on C13 equatorial; N17 on C18 axial; Cl19 on C18 equatorial; N12 on C13 axial; Cl19 on C18 axial; C20 on C18 equatorial, 2.05
5: O1-C2-C3-C4 -100°; O1-C2-C10-C11 144°; C2 on C10 equatorial; C14 on C13 equatorial; N17 on C18 axial; Cl19 on C18 equatorial; N12 on C13 axial; Cl19 on C18 axial; C20 on C18 equatorial, 4.98